Calculated vibrations (gas phase, harmonic):

SC/C=C\c1ccco1, C7H8OS:

Vibrational wavenumbers, cm⁻¹: 36, 46, 155, 185, 231, 284, 326, 485, 539, 605, 648, 709, 734, 748, 775, 823, 834, 882, 900, 938, 982, 992, 1029, 1047, 1105, 1180, 1198, 1242, 1265, 1275, 1312, 1422, 1427, 1484, 1533, 1602, 1698, 2707, 3084, 3159, 3172, 3188, 3259, 3270, 3292
Zero-point energy: 82.6 kcal/mol
Entropy at 298.15 K (vibrations below 60 cm^-1 counted as 60): 391.0 J/(mol K)
Rotational constants (GHz): 3.030, 0.811, 0.680

CC(=O)OC[C@@](N)(C#N)C(=O)O, C6H8N2O4:

Vibrational wavenumbers, cm⁻¹: 51, 72, 86, 88, 95, 140, 148, 189, 222, 279, 285, 346, 403, 432, 490, 508, 532, 587, 601, 617, 662, 726, 796, 844, 908, 959, 1001, 1023, 1072, 1091, 1138, 1182, 1239, 1258, 1316, 1344, 1384, 1408, 1424, 1480, 1483, 1488, 1662, 1816, 1819, 2300, 3066, 3101, 3145, 3173, 3185, 3506, 3591, 3767
Zero-point energy: 93.7 kcal/mol
Entropy at 298.15 K (vibrations below 60 cm^-1 counted as 60): 469.7 J/(mol K)
Rotational constants (GHz): 1.603, 0.699, 0.647

C=CCOC(=N)COC(C)=O, C7H11NO3:

Vibrational wavenumbers, cm⁻¹: 30, 41, 61, 71, 79, 116, 171, 188, 202, 262, 308, 338, 479, 554, 568, 577, 605, 640, 695, 889, 920, 941, 944, 981, 994, 1012, 1026, 1037, 1040, 1075, 1112, 1123, 1154, 1260, 1271, 1275, 1322, 1346, 1402, 1415, 1455, 1469, 1481, 1489, 1499, 1507, 1700, 1732, 1811, 3046, 3067, 3074, 3082, 3122, 3142, 3159, 3170, 3185, 3258, 3529
Zero-point energy: 112.2 kcal/mol
Entropy at 298.15 K (vibrations below 60 cm^-1 counted as 60): 470.5 J/(mol K)
Rotational constants (GHz): 3.108, 0.423, 0.375

C=C[C@@H](O/C=C/C(F)F)c1ccc(N)cc1, C12H13F2NO:

Vibrational wavenumbers, cm⁻¹: 30, 37, 38, 67, 104, 111, 144, 164, 199, 220, 246, 284, 295, 337, 393, 401, 416, 450, 506, 519, 542, 576, 613, 627, 649, 656, 741, 746, 818, 832, 836, 846, 869, 948, 951, 958, 975, 980, 993, 1003, 1018, 1033, 1079, 1091, 1132, 1144, 1184, 1195, 1228, 1250, 1291, 1308, 1310, 1320, 1351, 1356, 1370, 1379, 1395, 1420, 1449, 1473, 1558, 1636, 1657, 1675, 1692, 1719, 3003, 3087, 3159, 3160, 3172, 3173, 3181, 3193, 3221, 3227, 3258, 3570, 3673
Zero-point energy: 144.3 kcal/mol
Entropy at 298.15 K (vibrations below 60 cm^-1 counted as 60): 524.7 J/(mol K)
Rotational constants (GHz): 0.605, 0.324, 0.242

C=C[C@@H](O/C=C\C(F)F)c1ccc(N)cc1, C12H13F2NO:

Vibrational wavenumbers, cm⁻¹: 10, 27, 30, 53, 65, 84, 120, 162, 188, 222, 268, 289, 333, 352, 374, 410, 414, 424, 468, 532, 539, 571, 597, 618, 648, 663, 731, 752, 758, 809, 831, 846, 860, 947, 952, 952, 968, 977, 988, 1010, 1032, 1073, 1088, 1102, 1123, 1144, 1170, 1190, 1198, 1237, 1268, 1297, 1310, 1314, 1331, 1355, 1368, 1376, 1383, 1463, 1474, 1479, 1558, 1634, 1657, 1675, 1696, 1726, 3026, 3134, 3147, 3166, 3167, 3172, 3173, 3183, 3191, 3224, 3242, 3571, 3674
Zero-point energy: 143.9 kcal/mol
Entropy at 298.15 K (vibrations below 60 cm^-1 counted as 60): 533.7 J/(mol K)
Rotational constants (GHz): 0.781, 0.251, 0.209

O=NOC/C=C\Cc1ccccc1, C10H11NO2:

Vibrational wavenumbers, cm⁻¹: 18, 32, 36, 62, 113, 170, 215, 254, 312, 339, 362, 410, 470, 488, 535, 581, 628, 653, 712, 737, 763, 818, 842, 861, 924, 934, 972, 990, 1000, 1007, 1010, 1020, 1050, 1063, 1095, 1127, 1173, 1200, 1211, 1229, 1275, 1300, 1322, 1335, 1365, 1374, 1444, 1480, 1489, 1500, 1534, 1634, 1654, 1696, 1712, 3045, 3083, 3105, 3138, 3147, 3169, 3172, 3175, 3186, 3196, 3207
Zero-point energy: 120.3 kcal/mol
Entropy at 298.15 K (vibrations below 60 cm^-1 counted as 60): 464.2 J/(mol K)
Rotational constants (GHz): 1.415, 0.429, 0.344